Geometry (calculated, gas phase, Å, at the energy minimum):

57
C17H35N3OSi
H -3.047 -4.315 -1.270
H 2.979 1.842 -1.083
C 0.847 -0.748 -0.835
H -1.223 -1.490 0.427
N 0.835 1.191 1.418
H -1.733 3.111 -0.553
C 1.684 4.459 1.052
C -2.657 -3.308 -1.124
C -3.579 -2.449 -0.242
C -0.339 0.193 3.287
H 2.595 -0.603 -2.070
C -1.307 -3.384 -0.359
C -0.090 -3.093 -1.240
H 0.878 5.057 -2.038
C 2.350 -0.905 -1.045
H 2.755 4.413 0.851
H -0.410 -4.747 0.835
H 0.810 -3.355 -0.676
C 1.167 1.615 0.040
H -3.638 -1.432 -0.632
C 0.473 0.721 -1.001
H 0.641 -1.036 0.200
C -0.356 0.738 1.878
H 0.541 3.445 -2.659
H -3.084 -3.306 1.695
H -1.409 3.420 1.141
O -1.384 0.724 1.212
H 1.606 1.129 2.059
C 3.124 -0.040 -0.054
H -0.979 -1.231 -1.871
H 1.514 4.113 2.073
N -1.424 -2.427 0.762
C 2.687 1.426 -0.115
H 0.472 -1.648 -2.747
Si 0.693 3.453 -0.176
C -2.850 -2.418 1.105
H 3.217 2.007 0.645
C 0.023 -1.655 -1.750
H 2.965 -0.434 0.954
H -2.522 -2.870 -2.112
H 0.580 0.410 3.827
H -3.079 -1.539 1.703
C 1.116 3.998 -1.915
H 4.196 -0.103 -0.245
H -1.382 4.759 -0.016
H 2.649 -1.951 -0.941
H -0.607 0.842 -0.943
C -1.127 3.707 0.129
H -1.987 -5.049 0.611
H 1.385 5.508 1.007
H 0.796 1.060 -1.992
N -1.145 -4.749 0.137
H -0.145 -3.798 -2.070
H -0.470 -0.887 3.219
H 2.175 3.872 -2.143
H -4.593 -2.842 -0.176
H -1.187 0.603 3.830
SMILES: CC(=O)N[C@@]1([Si](C)(C)C)CCC[C@H](CC[C@]2(N)CCCN2)C1

37
C11H23NOSi
H -2.499 -0.434 -1.957
H -1.239 -0.095 1.925
H 1.962 2.106 0.423
H -0.142 -3.032 -2.542
O -0.259 0.922 -2.443
H 0.210 -1.067 2.081
H 2.029 -0.939 0.256
H 2.464 0.046 2.616
H 2.529 1.789 2.816
H -0.452 3.630 -2.218
H -1.359 -2.766 1.412
Si -0.683 -1.538 -0.675
C 1.614 0.033 -0.032
H -3.005 -0.758 -0.292
H 0.133 1.979 2.298
H 0.376 -1.375 -2.907
H 3.386 1.097 0.572
C 2.039 0.989 2.259
N -0.530 1.244 -0.227
C -1.211 3.004 -1.753
H -1.562 3.485 -0.842
C -0.622 1.634 -1.516
H 1.335 -2.398 -1.827
C -2.450 -1.156 -1.143
H -2.038 2.908 -2.453
C 2.313 1.129 0.766
H 0.286 -3.194 0.932
C -0.162 -0.104 1.730
H -1.086 -3.852 0.052
H -2.954 -2.068 -1.467
C 0.095 -0.012 0.216
C 0.321 -2.133 -2.129
C -0.712 -2.958 0.555
H -0.808 1.905 0.476
C 0.540 0.991 2.536
H 0.345 0.834 3.598
H 1.798 0.155 -1.099
SMILES: CC(=O)NC1([Si](C)(C)C)CCCCC1